## Calculated enthalpies of isomers (gas phase, 298.15 K, machine-learned potential, ±0.008 eV)

### C5H7F3S

isomer	ΔH relative to the lowest isomer listed (eV)
CS/C(C)=C/C(F)(F)F	0.000
CS/C(C)=C\C(F)(F)F	0.029

### C6H10OS

isomer	ΔH relative to the lowest isomer listed (eV)
C1C[C@@H]2CCS[C@@H]2O1	0.000
C1C[C@@H]2CCS[C@H]2O1	0.551

### C4H11NO3S

isomer	ΔH relative to the lowest isomer listed (eV)
C[S@@](=O)[C@](N)(O)CCO	0.000
C[S@@](=O)[C@@](N)(O)CCO	0.042

### C7H14N2

isomer	ΔH relative to the lowest isomer listed (eV)
C1C[C@@H]2CCN[C@@H]2CN1	0.000
C1C[C@@H]2CCN[C@H]2CN1	0.076